**Calculated bonds broken and formed (isolated molecules, 298.15 K, bond dissociation enthalpies in kcal/mol, ±0.5 kcal/mol)**

C1Cc2snnc2CN1 + Cl -> ClC1CNCc2nnsc21 + [H][H]
Broken: C-H in C1Cc2snnc2CN1 86.6, Cl-H in Cl 103.0
Formed: C-Cl in ClC1CNCc2nnsc21 70.5, H-H in [H][H] 104.1
ΔH = 189.6 - 174.6 = 15.0 kcal/mol